Calculated deprotonation enthalpies (gas phase, 298.15 K, from a machine-learned potential, ±0.02 eV)

CC#CC1CNC1=O:

ion formed,atom,deprotonation enthalpy (eV)
CC#CC1C[N-]C1=O,N,15.389
CC#C[C-]1CNC1=O,C,15.642

CC#CC=CCC=O:

ion formed,atom,deprotonation enthalpy (eV)
CC#CC=C[CH-]C=O,C,14.937

NCc1cccc(S)c1:

ion formed,atom,deprotonation enthalpy (eV)
NCc1cccc([S-])c1,S,14.636
[NH-]Cc1cccc(S)c1,N,16.810